## Computed conformers (isolated molecules, atoms numbered as in the SMILES, hydrogens last, ±0.1 kcal/mol)

### O=C(N[C@H]1CO[C@H]2NCC[C@@H]2SC1)[C@H]1CCCCN[C@H]1O

conformer,shape,energy above the lowest (kcal/mol)
1,O1-C2-N3-C4 -8°; C2-N3-C4-C5 170°; O1-C2-C14-C15 -69°; N19-C20-O21-H46 172°; hydrogen bond O21-H···O1 1.96 Å,0.00
2,O1-C2-N3-C4 -7°; C2-N3-C4-C5 166°; O1-C2-C14-C15 -80°; N19-C20-O21-H46 176°; hydrogen bond O21-H···O1 1.95 Å,0.08
3,O1-C2-N3-C4 -12°; C2-N3-C4-C5 158°; O1-C2-C14-C15 -55°; N19-C20-O21-H46 -28°; hydrogen bond N19-H···O1 2.11 Å,1.20
4,O1-C2-N3-C4 -10°; C2-N3-C4-C5 159°; O1-C2-C14-C15 -53°; N19-C20-O21-H46 -30°; hydrogen bond N19-H···O1 2.13 Å,1.20
5,O1-C2-N3-C4 -7°; C2-N3-C4-C5 156°; O1-C2-C14-C15 -9°; N19-C20-O21-H46 -31°; hydrogen bond N3-H···O21 2.06 Å,1.70

### O=C(N[C@H]1CO[C@@H]2NCC[C@H]2SC1)[C@H]1CCCCN[C@@H]1O

conformer,shape,energy above the lowest (kcal/mol)
1,O1-C2-N3-C4 1°; C2-N3-C4-C5 75°; O1-C2-C14-C15 171°; N19-C20-O21-H46 -172°; hydrogen bond O21-H···O1 2.00 Å,0.00
2,O1-C2-N3-C4 0°; C2-N3-C4-C5 -57°; O1-C2-C14-C15 3°; N19-C20-O21-H46 41°; hydrogen bond N3-H···O21 2.02 Å,3.30
3,O1-C2-N3-C4 4°; C2-N3-C4-C5 74°; O1-C2-C14-C15 114°; N19-C20-O21-H46 176°,3.70
4,O1-C2-N3-C4 3°; C2-N3-C4-C5 -56°; O1-C2-C14-C15 169°; N19-C20-O21-H46 -171°; hydrogen bond O21-H···O1 2.01 Å,4.14
5,O1-C2-N3-C4 -9°; C2-N3-C4-C5 157°; O1-C2-C14-C15 -5°; N19-C20-O21-H46 47°; hydrogen bond N3-H···O21 2.20 Å,5.14

### C=C[C@H](OC/C=C/c1ccco1)C(F)F

conformer,shape,energy above the lowest (kcal/mol)
1,C1-C2-C3-O4 10°; C2-C3-O4-C5 81°; C3-O4-C5-C6 83°; O4-C5-C6-C7 8°; C6-C7-C8-C9 179°,0.00
2,C1-C2-C3-O4 -4°; C2-C3-O4-C5 141°; C3-O4-C5-C6 -175°; O4-C5-C6-C7 -2°; C6-C7-C8-C9 179°,0.58
3,C1-C2-C3-O4 -127°; C2-C3-O4-C5 71°; C3-O4-C5-C6 -176°; O4-C5-C6-C7 4°; C6-C7-C8-C9 -180°,0.64
4,C1-C2-C3-O4 -129°; C2-C3-O4-C5 144°; C3-O4-C5-C6 -78°; O4-C5-C6-C7 -7°; C6-C7-C8-C9 179°,1.01
5,C1-C2-C3-O4 9°; C2-C3-O4-C5 83°; C3-O4-C5-C6 -178°; O4-C5-C6-C7 125°; C6-C7-C8-C9 180°,1.70

### C=C[C@H](OC/C=C\c1ccco1)C(F)F

conformer,shape,energy above the lowest (kcal/mol)
1,C1-C2-C3-O4 -117°; C2-C3-O4-C5 73°; C3-O4-C5-C6 70°; O4-C5-C6-C7 -127°; C6-C7-C8-C9 170°,0.00
2,C1-C2-C3-O4 8°; C2-C3-O4-C5 87°; C3-O4-C5-C6 71°; O4-C5-C6-C7 -148°; C6-C7-C8-C9 -23°,0.54
3,C1-C2-C3-O4 -115°; C2-C3-O4-C5 71°; C3-O4-C5-C6 69°; O4-C5-C6-C7 -129°; C6-C7-C8-C9 -29°,0.59
4,C1-C2-C3-O4 -119°; C2-C3-O4-C5 73°; C3-O4-C5-C6 70°; O4-C5-C6-C7 -123°; C6-C7-C8-C9 168°,1.00
5,C1-C2-C3-O4 11°; C2-C3-O4-C5 80°; C3-O4-C5-C6 -180°; O4-C5-C6-C7 164°; C6-C7-C8-C9 12°,1.65

### O=C(N[C@H]1CCC[C@H]2NCNCC[C@H]21)C1CCCCCCC1

conformer,shape,energy above the lowest (kcal/mol)
1,O1-C2-N3-C4 7°; C2-N3-C4-C5 89°; O1-C2-C15-C16 -52°; N3 on C4 axial; N9 on C8 axial; C13 on C14 equatorial; hydrogen bond N3-H···N9 2.13 Å,0.00
2,O1-C2-N3-C4 -2°; C2-N3-C4-C5 156°; O1-C2-C15-C16 55°; N3 on C4 equatorial; N9 on C8 equatorial; C13 on C14 axial,3.55
3,O1-C2-N3-C4 177°; C2-N3-C4-C5 151°; O1-C2-C15-C16 -29°; N3 on C4 equatorial; N9 on C8 equatorial; C13 on C14 axial,3.60
4,O1-C2-N3-C4 9°; C2-N3-C4-C5 82°; O1-C2-C15-C16 -86°; N3 on C4 equatorial; N9 on C8 equatorial; C13 on C14 axial,4.04
5,O1-C2-N3-C4 10°; C2-N3-C4-C5 78°; O1-C2-C15-C16 38°; N3 on C4 equatorial; N9 on C8 equatorial; C13 on C14 axial,4.38

### O=C(N[C@H]1CCC[C@H]2NCNCC[C@@H]21)C1CCCCCCC1

conformer,shape,energy above the lowest (kcal/mol)
1,O1-C2-N3-C4 0°; C2-N3-C4-C5 123°; O1-C2-C15-C16 76°; N3 on C4 equatorial; N9 on C8 equatorial; C13 on C14 equatorial,0.00
2,O1-C2-N3-C4 -7°; C2-N3-C4-C5 168°; O1-C2-C15-C16 -33°,2.90
3,O1-C2-N3-C4 3°; C2-N3-C4-C5 67°; O1-C2-C15-C16 -103°,3.96
4,O1-C2-N3-C4 -1°; C2-N3-C4-C5 124°; O1-C2-C15-C16 92°; N3 on C4 equatorial; N9 on C8 equatorial; C13 on C14 equatorial,4.59
5,O1-C2-N3-C4 3°; C2-N3-C4-C5 77°; O1-C2-C15-C16 -112°,5.08